Calculated positions (Å), displacements from the relaxed shape (Å), forces (meV/Å, ±9) and work on the way back, half of force times distance (meV), distorted molecules. Atoms in the order of the SMILES, hydrogens last

# CC(C)[C@@H](Br)Cc1ccc(F)cc1

atom,x (Å),y (Å),z (Å),dx (Å),dy (Å),dz (Å),Fx (meV/Å),Fy (meV/Å),Fz (meV/Å),work (meV)
C1,-0.126,2.820,1.299,-0.060,0.054,0.004,3948,-4374,2710,231
C2,0.159,1.687,0.328,0.018,0.003,0.085,1,1315,-3189,134
C3,1.071,2.182,-0.853,0.028,0.000,0.026,-1159,1076,-88,17
C4,-1.127,1.105,-0.201,0.061,-0.007,0.041,-1492,730,-810,65
Br5,-2.256,2.528,-1.132,0.012,0.045,0.019,326,-269,168,3
C6,-1.047,-0.053,-1.203,0.037,0.039,-0.027,-983,-592,1768,54
C7,-0.430,-1.233,-0.524,-0.027,0.022,-0.020,2506,-1294,-324,45
C8,-1.053,-1.950,0.477,0.005,0.013,-0.028,-1741,-1626,2035,43
C9,-0.478,-3.115,1.161,-0.036,-0.092,0.001,721,2273,-2074,119
C10,0.837,-3.396,0.741,-0.008,-0.029,-0.047,-4343,1453,993,27
F11,1.426,-4.347,1.327,-0.022,0.044,-0.086,2261,-3170,1699,168
C12,1.472,-2.688,-0.199,-0.054,0.008,0.011,3346,-1,-2088,102
C13,0.913,-1.670,-0.891,0.021,-0.032,-0.040,-3569,1421,1292,86
H14,-0.558,3.616,0.857,-0.025,-0.031,0.000,-1505,2536,-1167,20
H15,-0.682,2.283,2.080,0.021,-0.129,-0.026,-354,1060,131,74
H16,0.909,3.033,1.754,0.019,-0.032,0.032,-1666,318,-503,29
H17,0.597,0.798,0.698,-0.040,-0.038,-0.030,912,-580,1295,27
H18,0.545,2.975,-1.472,-0.028,-0.033,-0.059,541,-816,882,20
H19,1.382,1.438,-1.547,0.106,0.038,0.053,-194,-1039,-525,44
H20,2.021,2.578,-0.537,0.037,0.037,-0.074,171,456,654,13
H21,-1.815,0.909,0.630,-0.018,0.057,0.008,297,-371,-196,14
H22,-2.065,-0.382,-1.462,0.027,-0.006,0.015,310,597,-323,0
H23,-0.464,0.211,-2.049,0.085,0.020,0.032,200,331,-864,2
H24,-2.105,-1.669,0.804,-0.036,0.020,0.024,1384,-246,-539,34
H25,-0.940,-3.713,1.948,0.003,-0.134,0.009,-65,426,-372,30
H26,2.509,-2.969,-0.469,-0.019,0.033,0.004,-721,20,374,-8
H27,1.408,-1.086,-1.606,-0.005,0.019,0.028,870,365,-937,12

Sum of the work: 1403 meV. Energy above the relaxed shape: 1406 meV

# C=COC/C=C\[N+](=O)[O-]

atom,x (Å),y (Å),z (Å),dx (Å),dy (Å),dz (Å),Fx (meV/Å),Fy (meV/Å),Fz (meV/Å),work (meV)
C1,-0.976,1.290,2.381,0.000,0.000,0.000,-1555,1891,3518,0
C2,-1.852,0.917,1.447,0.000,0.000,0.000,-237,183,312,0
O3,-1.588,0.308,0.264,0.000,0.000,0.000,64,-16,2,0
C4,-0.220,0.035,0.017,0.000,0.000,0.000,15,-25,-25,0
C5,-0.167,-0.637,-1.314,0.000,0.000,0.000,-16,20,51,0
C6,0.895,-1.082,-1.978,0.000,0.000,0.000,45,-26,-25,0
N7,2.246,-0.969,-1.469,0.000,0.000,0.000,3,6,-1,0
O8,2.417,-0.435,-0.378,0.000,0.000,0.000,3,-15,-24,0
O9,3.135,-1.421,-2.178,0.000,0.000,0.000,-24,16,27,0
H10,-1.466,1.909,3.538,-0.113,0.143,0.268,1705,-2171,-4056,795
H11,0.089,1.142,2.295,0.000,0.000,0.000,3,122,251,0
H12,-2.913,1.078,1.557,0.000,0.000,0.000,-5,-4,-15,0
H13,0.362,0.959,0.018,0.000,0.000,0.000,6,16,-6,0
H14,0.190,-0.607,0.800,0.000,0.000,0.000,2,-3,-2,0
H15,-1.127,-0.780,-1.792,0.000,0.000,0.000,-13,2,-10,0
H16,0.863,-1.564,-2.940,0.000,0.000,0.000,1,5,2,0

Sum of the work: 795 meV. Energy above the relaxed shape: 1067 meV